A distorted molecule, computed positions (Å) and forces (eV/Å, ±0.009). Atoms in the order of the SMILES, hydrogens last

Nc1ccc([C@H]2COC(=O)[C@H]2CF)cc1

Energy above the relaxed shape: 2.504 eV

27
positions, forces
N -4.070 0.776 -1.193 4.614 -5.875 -3.137
C -2.680 0.351 -0.956 -1.283 6.811 -0.477
C -1.717 1.424 -0.769 -2.726 1.053 0.275
C -0.395 1.151 -0.544 0.133 -0.685 -0.733
C 0.032 -0.163 -0.677 0.370 -2.193 1.476
C 1.478 -0.619 -0.420 0.780 6.425 2.744
C 2.531 0.556 -0.854 0.043 -3.048 -0.252
O 2.720 1.419 0.253 0.021 0.737 0.214
C 2.389 0.843 1.492 -0.685 -4.679 -8.803
O 2.299 1.418 2.447 -0.069 3.609 6.377
C 1.986 -0.611 1.090 -5.469 0.990 0.532
C 0.843 -1.095 2.065 3.073 0.274 1.096
F 0.529 -2.424 1.919 0.171 -0.147 -0.343
C -0.939 -1.192 -0.822 4.269 2.461 -0.144
C -2.199 -0.858 -1.071 -2.598 -4.752 -0.377
H -4.237 1.561 -0.778 -1.492 5.435 3.089
H -4.647 0.026 -0.960 -1.408 -0.849 0.444
H -2.146 2.496 -0.766 0.943 -1.784 0.110
H 0.354 1.877 -0.354 0.231 0.960 0.083
H 1.659 -1.498 -0.850 0.898 -3.389 -1.797
H 2.142 1.027 -1.751 0.191 0.716 0.302
H 3.491 0.020 -1.097 -0.716 0.757 0.143
H 2.771 -1.228 1.219 2.810 -2.146 0.234
H 1.233 -0.924 3.089 -0.236 -0.387 -0.381
H -0.027 -0.530 1.996 -1.554 0.985 -0.588
H -0.547 -2.156 -0.854 0.069 -1.637 -0.091
H -2.838 -1.719 -1.274 -0.382 0.358 0.004